Conformers (computed, isolated molecules, atoms numbered as in the SMILES, hydrogens last, ±0.4 kJ/mol):

C[P@](CC(F)(F)CO)[C@H](NC#N)c1nscc1CCO:

conformer,shape,energy above the lowest (kJ/mol)
1,C1-P2-C3-C4 73°; P2-C3-C4-F5 -71°; C3-C4-C7-O8 -70°; C4-C7-O8-H28 76°; C1-P2-C9-N10 46°; hydrogen bond O20-H···N12 2.30 Å,0.00
2,C1-P2-C3-C4 96°; P2-C3-C4-F5 -59°; C3-C4-C7-O8 57°; C4-C7-O8-H28 66°; C1-P2-C9-N10 -76°; hydrogen bond N10-H···O20 1.92 Å,0.18
3,C1-P2-C3-C4 173°; P2-C3-C4-F5 34°; C3-C4-C7-O8 -76°; C4-C7-O8-H28 70°; C1-P2-C9-N10 41°; hydrogen bond O8-H···N12 2.11 Å,0.18
4,C1-P2-C3-C4 165°; P2-C3-C4-F5 -178°; C3-C4-C7-O8 -59°; C4-C7-O8-H28 -67°; C1-P2-C9-N10 171°,7.76
5,C1-P2-C3-C4 94°; P2-C3-C4-F5 67°; C3-C4-C7-O8 62°; C4-C7-O8-H28 67°; C1-P2-C9-N10 -62°; hydrogen bond O20-H···N12 2.30 Å,8.94

C[P@](CC(F)(F)CO)[C@@H](NC#N)c1nscc1CCO:

conformer,shape,energy above the lowest (kJ/mol)
1,C1-P2-C3-C4 171°; P2-C3-C4-F5 -175°; C3-C4-C7-O8 48°; C4-C7-O8-H28 -172°; C1-P2-C9-N10 -161°,0.00
2,C1-P2-C3-C4 100°; P2-C3-C4-F5 176°; C3-C4-C7-O8 63°; C4-C7-O8-H28 61°; C1-P2-C9-N10 179°,0.44
3,C1-P2-C3-C4 -166°; P2-C3-C4-F5 175°; C3-C4-C7-O8 48°; C4-C7-O8-H28 50°; C1-P2-C9-N10 68°; hydrogen bond O8-H···N14 1.91 Å,3.46
4,C1-P2-C3-C4 -29°; P2-C3-C4-F5 -180°; C3-C4-C7-O8 -50°; C4-C7-O8-H28 -69°; C1-P2-C9-N10 -179°,3.73
5,C1-P2-C3-C4 100°; P2-C3-C4-F5 -177°; C3-C4-C7-O8 -57°; C4-C7-O8-H28 -67°; C1-P2-C9-N10 179°,4.49

OC[C@H]([C@H]1[C@H]2CCCCN[C@H]2CC[C@H]1Cl)C(F)(F)F:

conformer,shape,energy above the lowest (kJ/mol)
1,H20-O1-C2-C3 168°; O1-C2-C3-C4 54°; C2-C3-C4-C5 46°; C2-C3-C16-F17 -156°; C3 on C4 equatorial; C6 on C5 axial; N10 on C11 equatorial; Cl15 on C14 axial,0.00
2,H20-O1-C2-C3 170°; O1-C2-C3-C4 55°; C2-C3-C4-C5 47°; C2-C3-C16-F17 -156°; C3 on C4 equatorial; C6 on C5 axial; N10 on C11 equatorial; Cl15 on C14 axial,10.65
3,H20-O1-C2-C3 -177°; O1-C2-C3-C4 -91°; C2-C3-C4-C5 53°; C2-C3-C16-F17 -171°; C3 on C4 equatorial; C6 on C5 axial; N10 on C11 equatorial; Cl15 on C14 axial,20.34
4,H20-O1-C2-C3 179°; O1-C2-C3-C4 -153°; C2-C3-C4-C5 -63°; C2-C3-C16-F17 56°; C3 on C4 equatorial; C6 on C5 axial; N10 on C11 equatorial; Cl15 on C14 axial,22.27
5,H20-O1-C2-C3 -172°; O1-C2-C3-C4 -150°; C2-C3-C4-C5 46°; C2-C3-C16-F17 -159°; C3 on C4 equatorial; C6 on C5 axial; N10 on C11 equatorial; Cl15 on C14 axial,22.94

OC[C@H]([C@H]1[C@H]2CCCCN[C@H]2CC[C@@H]1Cl)C(F)(F)F:

conformer,shape,energy above the lowest (kJ/mol)
1,H20-O1-C2-C3 -54°; O1-C2-C3-C4 -52°; C2-C3-C4-C5 -63°; C2-C3-C16-F17 54°; C3 on C4 equatorial; C6 on C5 axial; N10 on C11 equatorial; Cl15 on C14 equatorial,0.00
2,H20-O1-C2-C3 70°; O1-C2-C3-C4 -136°; C2-C3-C4-C5 -82°; C2-C3-C16-F17 -180°; C3 on C4 equatorial; C6 on C5 axial; N10 on C11 equatorial; Cl15 on C14 equatorial,3.97
3,H20-O1-C2-C3 -76°; O1-C2-C3-C4 -61°; C2-C3-C4-C5 126°; C2-C3-C16-F17 161°; C3 on C4 equatorial; C6 on C5 axial; N10 on C11 equatorial; Cl15 on C14 equatorial,6.74
4,H20-O1-C2-C3 -172°; O1-C2-C3-C4 -146°; C2-C3-C4-C5 -75°; C2-C3-C16-F17 177°; C3 on C4 equatorial; C6 on C5 axial; N10 on C11 equatorial; Cl15 on C14 equatorial,7.38
5,H20-O1-C2-C3 87°; O1-C2-C3-C4 -37°; C2-C3-C4-C5 160°; C2-C3-C16-F17 88°; C3 on C4 equatorial; C6 on C5 axial; N10 on C11 equatorial; Cl15 on C14 equatorial,7.53

OC[C@H]([C@H]1[C@H]2CCCCN[C@@H]2CC[C@@H]1Cl)C(F)(F)F:

conformer,shape,energy above the lowest (kJ/mol)
1,H20-O1-C2-C3 172°; O1-C2-C3-C4 -70°; C2-C3-C4-C5 144°; C2-C3-C16-F17 -180°; C3 on C4 axial; C6 on C5 equatorial; N10 on C11 equatorial; Cl15 on C14 axial,0.00
2,H20-O1-C2-C3 -173°; O1-C2-C3-C4 -81°; C2-C3-C4-C5 13°; C2-C3-C16-F17 179°; C3 on C4 axial; C6 on C5 equatorial; N10 on C11 equatorial; Cl15 on C14 axial,10.59
3,H20-O1-C2-C3 -59°; O1-C2-C3-C4 -42°; C2-C3-C4-C5 -65°; C2-C3-C16-F17 62°,12.03
4,H20-O1-C2-C3 88°; O1-C2-C3-C4 -52°; C2-C3-C4-C5 163°; C2-C3-C16-F17 -53°,12.37
5,H20-O1-C2-C3 -176°; O1-C2-C3-C4 -174°; C2-C3-C4-C5 145°; C2-C3-C16-F17 173°; C3 on C4 axial; C6 on C5 equatorial; N10 on C11 equatorial; Cl15 on C14 axial,12.45

OC[C@H]([C@H]1[C@@H]2CCCCN[C@H]2CC[C@H]1Cl)C(F)(F)F:

conformer,shape,energy above the lowest (kJ/mol)
1,H20-O1-C2-C3 69°; O1-C2-C3-C4 -129°; C2-C3-C4-C5 -24°; C2-C3-C16-F17 -49°; C3 on C4 equatorial; C6 on C5 equatorial; N10 on C11 equatorial; Cl15 on C14 axial,0.00
2,H20-O1-C2-C3 -178°; O1-C2-C3-C4 -140°; C2-C3-C4-C5 -20°; C2-C3-C16-F17 -48°; C3 on C4 equatorial; C6 on C5 equatorial; N10 on C11 equatorial; Cl15 on C14 axial,4.51
3,H20-O1-C2-C3 -64°; O1-C2-C3-C4 -156°; C2-C3-C4-C5 171°; C2-C3-C16-F17 166°; C3 on C4 equatorial; C6 on C5 equatorial; N10 on C11 equatorial; Cl15 on C14 axial,9.54
4,H20-O1-C2-C3 -178°; O1-C2-C3-C4 -140°; C2-C3-C4-C5 -21°; C2-C3-C16-F17 -168°; C3 on C4 equatorial; C6 on C5 equatorial; N10 on C11 equatorial; Cl15 on C14 axial,9.75
5,H20-O1-C2-C3 76°; O1-C2-C3-C4 97°; C2-C3-C4-C5 -23°; C2-C3-C16-F17 -44°; C3 on C4 equatorial; C6 on C5 equatorial; N10 on C11 equatorial; Cl15 on C14 axial,10.77